Calculated bond lengths and angles (gas phase, atoms numbered as in the SMILES, hydrogens last):

**CP(C)[C@@H]1CC[C@@H](N)C1**

bond: length (Å)
- C1-P2: 1.838
- P2-C3: 1.838
- P2-C4: 1.840
- C4-C5: 1.551
- C5-C6: 1.537
- C6-C7: 1.524
- C7-N8: 1.464
- C7-C9: 1.525
- C9-C4: 1.540

angle: value (degrees)
- C1-P2-C3: 98.7
- C1-P2-C4: 99.5
- C3-P2-C4: 99.1
- P2-C4-C5: 112.1
- P2-C4-C9: 112.3
- C5-C4-C9: 105.2
- C4-C5-C6: 105.7
- C5-C6-C7: 104.7
- C6-C7-N8: 109.1
- C6-C7-C9: 102.2
- N8-C7-C9: 109.0
- C7-C9-C4: 104.6

**CP(C)[C@@H]1CC[C@H](N)C1**

bond: length (Å)
- C1-P2: 1.837
- P2-C3: 1.836
- P2-C4: 1.842
- C4-C5: 1.550
- C5-C6: 1.529
- C6-C7: 1.532
- C7-N8: 1.462
- C7-C9: 1.529
- C9-C4: 1.552

angle: value (degrees)
- C1-P2-C3: 98.9
- C1-P2-C4: 99.3
- C3-P2-C4: 100.4
- P2-C4-C5: 110.7
- P2-C4-C9: 112.1
- C5-C4-C9: 105.5
- C4-C5-C6: 104.9
- C5-C6-C7: 103.6
- C6-C7-N8: 114.8
- C6-C7-C9: 102.2
- N8-C7-C9: 109.4
- C7-C9-C4: 105.7

**CC(C)COC(=O)CN(C)C**

bond: length (Å)
- C1-C2: 1.522
- C2-C3: 1.523
- C2-C4: 1.518
- C4-O5: 1.439
- O5-C6: 1.344
- C6=O7: 1.205
- C6-C8: 1.522
- C8-N9: 1.438
- N9-C10: 1.453
- N9-C11: 1.453

angle: value (degrees)
- C1-C2-C3: 111.2
- C1-C2-C4: 111.2
- C3-C2-C4: 108.8
- C2-C4-O5: 112.0
- C4-O5-C6: 115.9
- O5-C6-O7: 124.1
- O5-C6-C8: 109.8
- O7-C6-C8: 126.0
- C6-C8-N9: 117.0
- C8-N9-C10: 113.6
- C8-N9-C11: 113.7
- C10-N9-C11: 112.3

**Fc1nc(C2CC2)c[nH]1**

bond: length (Å)
- F1-C2: 1.317
- C2:N3: 1.288
- N3:C4: 1.394
- C4-C5: 1.471
- C5-C6: 1.507
- C6-C7: 1.502
- C4:C8: 1.365
- C8:N9: 1.388
- N9:C2: 1.347
- C7-C5: 1.501

angle: value (degrees)
- F1-C2-N3: 125.7
- F1-C2-N9: 119.4
- N3-C2-N9: 114.8
- C2-N3-C4: 103.9
- N3-C4-C5: 120.7
- N3-C4-C8: 110.3
- C5-C4-C8: 129.0
- C4-C5-C6: 119.6
- C4-C5-C7: 119.8
- C6-C5-C7: 59.9
- C5-C6-C7: 59.8
- C6-C7-C5: 60.2
- C4-C8-N9: 105.6
- C8-N9-C2: 105.4